Bond lengths and angles of C#CC[C@@H]1C(=O)OC[C@H]1C(C)=O, calculated (isolated molecules, atoms numbered as in the SMILES, hydrogens last):

bond: length (Å)
C1#C2: 1.205
C2-C3: 1.461
C3-C4: 1.524
C4-C5: 1.518
C5=O6: 1.195
C5-O7: 1.354
O7-C8: 1.435
C8-C9: 1.533
C9-C10: 1.523
C10-C11: 1.500
C10=O12: 1.210
C9-C4: 1.525

angle: value (degrees)
C1-C2-C3: 178.3
C2-C3-C4: 111.9
C3-C4-C5: 111.2
C3-C4-C9: 116.4
C5-C4-C9: 103.0
C4-C5-O6: 127.5
C4-C5-O7: 109.6
O6-C5-O7: 122.9
C5-O7-C8: 110.0
O7-C8-C9: 105.8
C8-C9-C10: 111.1
C8-C9-C4: 100.8
C10-C9-C4: 113.7
C9-C10-C11: 117.2